## Calculated reaction energies (isolated molecules, 298.15 K, from a machine-learned potential, ±2 kJ/mol)

reaction	type	heat of reaction (kJ/mol)	ΔG (kJ/mol)
NCCOC(=O)O + ClCl ⇌ NC(Cl)COC(=O)O + Cl	chlorination of a saturated carbon	-144.8	-140.2
NCCOC(=O)O + CN ⇌ CNC(=O)OCCN + O	condensation of the acid with methylamine	-35.1	-33.6
NCCOC(=O)O + CO ⇌ COC(=O)OCCN + O	esterification with methanol	-19.3	-14.5
NCCOC(=O)O + O ⇌ NCCO + O=C(O)O	hydrolysis of the C(=O)-O bond	11.8	9.9
NCCOC(=O)O + ClCl ⇌ NCC(Cl)OC(=O)O + Cl	chlorination of a saturated carbon	-127.2	-124.3
NCCOC(=O)O + C ⇌ CCOC(=O)O + CN	exchange of groups with methane	19.7	11.1
NCCOC(=O)O + C ⇌ CCN + COC(=O)O	exchange of groups with methane	24.8	16.1
CC1COC(O)C1 + ClCl ⇌ CC1COC(O)C1Cl + Cl	chlorination of a saturated carbon	-123.5	-120.5
CC1COC(O)C1 ⇌ CC1COC(=O)C1 + [H][H]	loss of hydrogen from the alcohol	14.8	-20.5
CC1COC(O)C1 + ClCl ⇌ OC1CC(CCl)CO1 + Cl	chlorination of a saturated carbon	-119.2	-116.0
CC1COC(O)C1 ⇌ CC1C=COC1 + O	loss of water	67.2	18.8
ClCSc1nnno1 + OO ⇌ O=S(CCl)c1nnno1 + O	oxidation of the sulfur atom with hydrogen peroxide	-163.4	-158.5
ClCSc1nnno1 + ClCl ⇌ ClC(Cl)Sc1nnno1 + Cl	chlorination of a saturated carbon	-94.7	-92.1
ClCSc1nnno1 + O ⇌ OCSc1nnno1 + Cl	exchange of chlorine for hydroxyl	-5.2	-0.6
CC(=O)NC1COO1 + ClCl ⇌ O=C(CCl)NC1COO1 + Cl	chlorination of a saturated carbon	-108.8	-104.4
CC(=O)NC1COO1 + ClCl ⇌ CC(=O)NC1OOC1Cl + Cl	chlorination of a saturated carbon	-138.5	-134.7
CC(=O)NC1COO1 + O ⇌ CC(=O)O + NC1COO1	hydrolysis of the C(=O)-N bond	1.4	-1.2
CC(=O)NC1COO1 + C ⇌ CC + O=CNC1COO1	exchange of groups with methane	39.8	39.4
N#CC(O)CN + ClCl ⇌ N#CC(O)C(N)Cl + Cl	chlorination of a saturated carbon	-135.2	-132.7
N#CC(O)CN + ClCl ⇌ N#CC(O)(Cl)CN + Cl	chlorination of a saturated carbon	-122.8	-119.3
N#CC(O)CN + O ⇌ NCC(O)C(N)=O	addition of water to the C≡N bond	-95.9	-46.3
N#CC(O)CN + C ⇌ C#N + CC(O)CN	exchange of groups with methane	22.7	21.3
N#CC(O)CN + C ⇌ CC#N + NCCO	exchange of groups with methane	8.2	2.8
N#CC(O)CN ⇌ N#CC(=O)CN + [H][H]	loss of hydrogen from the alcohol	91.6	51.5
N#CC(O)CN ⇌ N#CC=CN + O	loss of water	-5.4	-53.3
O=[N+]([O-])c1noc(S)n1 + 3 [H][H] ⇌ Nc1noc(S)n1 + 2 O	reduction of the nitro group with hydrogen	-534.6	-520.2